**Computed enthalpies of homolysis (gas phase, 298.15 K, ±1.9 kJ/mol)**

**O=C(O)c1noc(S)n1**

| bond | radicals formed | enthalpy of homolysis (kJ/mol) |
| --- | --- | --- |
| S-H | O=C(O)c1noc([S])n1 + [H] (hydrogen atom) | 365 |
| C-S | O=C(O)c1n[c]on1 + [SH] (sulfanyl radical) | 400 |
| C-C | O=[C]O + Sc1n[c]no1 | 441 |
| C-O | O=[C]c1noc(S)n1 + [OH] (hydroxyl radical) | 457 |
| O-H | [O]C(=O)c1noc(S)n1 + [H] (hydrogen atom) | 465 |

**OC(O)CCCl**

| bond | radicals formed | enthalpy of homolysis (kJ/mol) |
| --- | --- | --- |
| C-Cl | [CH2]CC(O)O + [Cl] (chlorine atom) | 354 |
| C-C | [CH2]C(O)O + [CH2]Cl | 377 |
| C-C | O[CH]O + [CH2]CCl | 381 |
| C-H | O[C](O)CCCl + [H] (hydrogen atom) | 397 |
| C-H | OC(O)C[CH]Cl + [H] (hydrogen atom) | 409 |
| C-H | OC(O)[CH]CCl + [H] (hydrogen atom) | 416 |
| C-O | [OH] (hydroxyl radical) + O[CH]CCCl | 416 |
| O-H | [O]C(O)CCCl + [H] (hydrogen atom) | 442 |

**CSC1COCS1**

| bond | radicals formed | enthalpy of homolysis (kJ/mol) |
| --- | --- | --- |
| C-S | C[S] + [CH]1COCS1 | 275 |
| C-S | [CH3] (methyl radical) + [S]C1COCS1 | 304 |
| C-H | CS[C]1COCS1 + [H] (hydrogen atom) | 375 |
| C-H | CSC1CO[CH]S1 + [H] (hydrogen atom) | 381 |
| C-H | CSC1[CH]OCS1 + [H] (hydrogen atom) | 395 |
| C-H | [CH2]SC1COCS1 + [H] (hydrogen atom) | 396 |

**O=[N+]([O-])C1C=CCC=C1**

| bond | radicals formed | enthalpy of homolysis (kJ/mol) |
| --- | --- | --- |
| C-N | O=[N+][O-] + [CH]1C=CCC=C1 | 154 |
| C-H | O=[N+]([O-])[C]1C=CCC=C1 + [H] (hydrogen atom) | 302 |
| C-H | O=[N+]([O-])C1C=C[CH]C=C1 + [H] (hydrogen atom) | 319 |
| C-H | O=[N+]([O-])C1C=[C]CC=C1 + [H] (hydrogen atom) | 463 |
| C-H | O=[N+]([O-])C1[C]=CCC=C1 + [H] (hydrogen atom) | 467 |

**CO[SiH3]**

| bond | radicals formed | enthalpy of homolysis (kJ/mol) |
| --- | --- | --- |
| Si-H | CO[SiH2] + [H] (hydrogen atom) | 388 |
| C-O | [CH3] (methyl radical) + [O][SiH3] | 393 |
| C-H | [CH2]O[SiH3] + [H] (hydrogen atom) | 405 |
| O-Si | C[O] (methoxy radical) + [SiH3] | 467 |

**C=C[SiH3]**

| bond | radicals formed | enthalpy of homolysis (kJ/mol) |
| --- | --- | --- |
| Si-H | C=C[SiH2] + [H] (hydrogen atom) | 378 |
| C-Si | [CH]=C (vinyl radical) + [SiH3] | 402 |
| C-H | C=[C][SiH3] + [H] (hydrogen atom) | 429 |
| C-H | [CH]=C[SiH3] + [H] (hydrogen atom) | 451 |

**CCCC(C)(C)SC**

| bond | radicals formed | enthalpy of homolysis (kJ/mol) |
| --- | --- | --- |
| C-S | CCC[C](C)C + C[S] | 295 |
| C-S | CCCC(C)(C)[S] + [CH3] (methyl radical) | 308 |
| C-C | [CH2]CC + CS[C](C)C | 341 |
| C-C | CCC[C](C)SC + [CH3] (methyl radical) | 343 |
| C-C | [CH2]C (ethyl radical) + [CH2]C(C)(C)SC | 364 |
| C-C | [CH3] (methyl radical) + [CH2]CC(C)(C)SC | 371 |
| C-H | [CH2]SC(C)(C)CCC + [H] (hydrogen atom) | 390 |
| C-H | CC[CH]C(C)(C)SC + [H] (hydrogen atom) | 409 |
| C-H | C[CH]CC(C)(C)SC + [H] (hydrogen atom) | 410 |
| C-H | [CH2]C(C)(CCC)SC + [H] (hydrogen atom) | 420 |
| C-H | [CH2]CCC(C)(C)SC + [H] (hydrogen atom) | 424 |

**C1CC2OCNCC2O1**

| bond | radicals formed | enthalpy of homolysis (kJ/mol) |
| --- | --- | --- |
| C-H | [CH]1CC2OCNCC2O1 + [H] (hydrogen atom) | 395 |
| C-H | C1CC2OCNC[C]2O1 + [H] (hydrogen atom) | 396 |
| C-H | [CH]1NCOC2CCOC12 + [H] (hydrogen atom) | 403 |
| C-H | [CH]1NCC2OCCC2O1 + [H] (hydrogen atom) | 408 |
| N-H | C1CC2OC[N]CC2O1 + [H] (hydrogen atom) | 411 |
| C-H | C1NCC2OCC[C]2O1 + [H] (hydrogen atom) | 412 |
| C-H | [CH]1COC2CNCOC12 + [H] (hydrogen atom) | 420 |